Bond strengths of OB(O)N1CCCN1 (calculated, gas phase, 298.15 K, ±0.5 kcal/mol)

bond,radicals formed,bond dissociation enthalpy (kcal/mol)
B-O,hydroxyl radical ([OH]) + O[B]N1CCCN1,148.3
B-N,O[B]O + C1C[N]NC1,102.6
O-H,[O]B(O)N1CCCN1 + hydrogen atom ([H]),96.3
C-H,OB(O)N1[CH]CCN1 + hydrogen atom ([H]),91.6
C-H,OB(O)N1C[CH]CN1 + hydrogen atom ([H]),98.4
C-H,OB(O)N1CC[CH]N1 + hydrogen atom ([H]),95.3
N-H,OB(O)N1CCC[N]1 + hydrogen atom ([H]),74.6